## Computed enthalpies of isomers (gas phase, 298.15 K)

### C7H12O3 (±0.2 kcal/mol)

| isomer | enthalpy above the lowest of these (kcal/mol) |
| --- | --- |
| COC/C=C/[C@@H](O)[C@@H]1CO1 | 0.0 |
| COC/C=C/[C@@H](O)[C@H]1CO1 | 0.0 |
| COC/C=C\[C@@H](O)[C@@H]1CO1 | 0.7 |
| COC/C=C\[C@@H](O)[C@H]1CO1 | 1.7 |

### C11H13NO3S (±0.7 kcal/mol)

| isomer | enthalpy above the lowest of these (kcal/mol) |
| --- | --- |
| CSc1cccc(NC(=O)COC(C)=O)c1 | 0.0 |
| CSCC(=O)Nc1cccc(OC(C)=O)c1 | 0.2 |
| COC(=O)CC(=O)Nc1cccc(SC)c1 | 0.6 |
| C=Cc1cccc(NC(=O)CS(C)(=O)=O)c1 | 21.6 |
| C=CCC(=O)Nc1cccc(S(C)(=O)=O)c1 | 26.2 |

### C5H11FSi (±0.3 kcal/mol)

| isomer | enthalpy above the lowest of these (kcal/mol) |
| --- | --- |
| C[Si](C)(C)/C=C/F | 0.0 |
| F[C@@H]1CC[C@@H]([SiH3])C1 | 16.2 |
| FC[C@@H]1CC[C@H]1[SiH3] | 37.4 |
| C=CCC[C@@H](F)[SiH3] | 37.6 |
| F[C@@H]([SiH3])CC1CC1 | 43.4 |